# Computed tautomeric equilibria (isolated molecules, 298.15 K, ±0.02 eV)

tautomer A                   tautomer B                   ΔH (A to B) (eV)  ΔG (A to B) (eV)
N=C(O)C(N)=CC(N)=O           N=C(CC(N)=O)C(N)=O           -0.379            -0.373
N=C(O)CC(=N)C(N)=O           N=C(CC(N)=O)C(N)=O           -0.534            -0.558
N=C(C=C(N)O)C(N)=O           N=C(CC(N)=O)C(N)=O           -0.496            -0.519
N=C(O)C=C(N)C(=N)O           N=C(CC(N)=O)C(N)=O           -1.098            -1.120
CSC=C(O)N=C1C=CCC(S)=C1      CSCC(=O)Nc1cccc(S)c1         -1.853            -1.806
CSCC(=O)N=C1C=CCC(=S)C1      CSCC(=O)Nc1cccc(S)c1         -1.492            -1.504
CSCC(O)=NC1=CC=CC(=S)C1      CSCC(=O)Nc1cccc(S)c1         -1.564            -1.564
CSC=C(O)N=C1C=CC=C(S)C1      CSCC(=O)Nc1cccc(S)c1         -1.987            -1.946
C=C(O)C(C)=CC(N)=O           CC(=O)C(C)=CC(N)=O           -0.324            -0.392
CC(=O)C(C)=CC(=N)O           CC(=O)C(C)=CC(N)=O           -0.500            -0.528
C=C(O)C(C)=CC(=N)O           CC(=O)C(C)=CC(N)=O           -0.931            -0.990
CCCSC=CO                     CCCSCC=O                     -0.185            -0.205
CN=C(C=C(O)O)CB(O)O          CN=C(CB(O)O)CC(=O)O          -1.093            -1.076
CNC(=CC(=O)O)CB(O)O          CN=C(CB(O)O)CC(=O)O          0.257             0.231
C=C(O)c1ccc(C=O)cn1          CC(=O)c1ccc(C=O)cn1          -0.328            -0.365
O=CC1C=CC=c2ccc(=C3CC3)cc21  O=Cc1cccc2ccc(C3CC3)cc12     -2.189            -2.131
OC=c1cccc2ccc(=C3CC3)cc12    O=Cc1cccc2ccc(C3CC3)cc12     -2.079            -2.060
C[Si](C)(C)C=C(O)OC(=O)CC=O  C[Si](C)(C)CC(=O)OC(=O)CC=O  -0.838            -0.842
C[Si](C)(C)C=C(O)OC(O)=CC=O  C[Si](C)(C)CC(=O)OC(=O)CC=O  -1.138            -1.157
C[Si](C)(C)CC(=O)OC(=O)C=CO  C[Si](C)(C)CC(=O)OC(=O)CC=O  0.051             0.034
C[Si](C)(C)C=C(O)OC(=O)C=CO  C[Si](C)(C)CC(=O)OC(=O)CC=O  -0.687            -0.716
Nc1ccc2c(c1)=NC(=CO)N=2      Nc1ccc2nc(C=O)[nH]c2c1       -0.950            -0.960
Nc1ccc2c(c1)=NC(C=O)N=2      Nc1ccc2nc(C=O)[nH]c2c1       -1.411            -1.387
N=C1C=Cc2[nH]c(C=O)nc2C1     Nc1ccc2nc(C=O)[nH]c2c1       -0.885            -0.869
N=C1C=CC2=NC(=CO)N=C2C1      Nc1ccc2nc(C=O)[nH]c2c1       -1.414            -1.408
C#CC1CC(=C(O)OC)CO1          C#CC1CC(C(=O)OC)CO1          -1.203            -1.173
C=C(O)Oc1ccncc1C1CC1         CC(=O)Oc1ccncc1C1CC1         -1.089            -1.101
C=C(O)OC(CC)C(C)C            CCC(OC(C)=O)C(C)C            -1.146            -1.180